Acidities (calculated, gas phase, 298.15 K, from a machine-learned potential, ±2 kJ/mol)

**O=CC1CCCC(N[N+](=O)[O-])C1**

ion formed	atom	deprotonation enthalpy (kJ/mol)
O=CC1CCCC([N-][N+](=O)[O-])C1	N	1403
O=C[C-]1CCCC(N[N+](=O)[O-])C1	C	1445

**CN(C)CCCCCCO**

ion formed	atom	deprotonation enthalpy (kJ/mol)
CN(C)CCCCCC[O-]	O	1565